**Computed heats of reaction (isolated molecules, 298.15 K, ±3 kJ/mol)**

reaction	ΔH (kJ/mol)	Gibbs energy of reaction (kJ/mol)
CCc1ccnc(C(N)=O)c1[N+](=O)[O-] + O → CCc1ccnc(C(N)=O)c1 + O[N+](=O)[O-]	89.4	81.9
CS(=O)(=O)c1c(C(N)=O)coc1[N+](=O)[O-] + O → CS(=O)(=O)c1cocc1C(N)=O + O[N+](=O)[O-]	65.1	59.4
Clc1cc2cn[nH]c2cn1 + Cl → c1cc2cn[nH]c2cn1 + ClCl	123.8	121.8
CC(O)(C#N)C(O)C(=O)OCCc1ccccc1 → CC(=O)C(O)C(=O)OCCc1ccccc1 + C#N	41.2	-5.7